## Calculated reaction enthalpies from bond strengths (gas phase, 298.15 K, bond dissociation enthalpies in kcal/mol, from a machine-learned potential, ±0.6 kcal/mol)

CC(=O)OCC(OC(F)(F)F)C(=O)O + Cl (hydrogen chloride) -> CC(=O)Cl (acetyl chloride) + O=C(O)C(CO)OC(F)(F)F
Broken: C-O in CC(=O)OCC(OC(F)(F)F)C(=O)O 100.7, Cl-H in Cl (hydrogen chloride) 103.0
Formed: C-Cl in CC(=O)Cl (acetyl chloride) 84.2, O-H in O=C(O)C(CO)OC(F)(F)F 107.7
ΔH = 203.7 - 191.9 = 11.8 kcal/mol